Calculated reaction thermochemistry (isolated molecules, 298.15 K, from a machine-learned potential, ±0.03 eV)

reaction	heat of reaction (eV)
O=[N+]([O-])c1cccc(C2CCCC(S)O2)c1 + O ⇌ SC1CCCC(c2ccccc2)O1 + O[N+](=O)[O-]	1.262
ClC1CCOC(c2ccccc2)C1 + Cl ⇌ c1ccc(C2CCCCO2)cc1 + ClCl	1.372
CC1CCCCO1 + Cc1ccccc1 ⇌ c1ccc(CC2CCCCO2)cc1 + C	-0.130
CC1COC(Br)C1 + Cc1ccccc1 ⇌ BrC1CC(Cc2ccccc2)CO1 + C	-0.135
ClC1CC(Br)CO1 + Cl ⇌ BrC1CCOC1 + ClCl	1.463
ClC1COC(Br)C1 + Br ⇌ BrC1COC(Br)C1 + Cl	-0.079
ClC1(Cc2ccccc2)CC(Br)CO1 + Cl ⇌ BrC1COC(Cc2ccccc2)C1 + ClCl	1.503
C#C + CC1CC(Br)CO1 ⇌ C#CC1CC(Br)CO1 + C	-0.114
C#CC1CC(C)CO1 + C#N ⇌ C#CC1CC(C#N)CO1 + C	-0.341
C#C + CC1CC(C(=O)O)CO1 ⇌ C#CC1CC(C(=O)O)CO1 + C	-0.112
C=CC1CC(C(C)C)CO1 ⇌ C#CC1CC(C(C)C)CO1 + [H][H]	1.850
C#CC1(Cl)CC(C(N)=O)CO1 + Cl ⇌ C#CC1CC(C(N)=O)CO1 + ClCl	1.345